Geometry (calculated, isolated molecules, Å, at the energy minimum)

38
C13H18N4O2S
H -1.54 -2.03 -2.09
C -0.50 -0.23 -0.14
H 1.57 -0.19 -2.95
H 1.27 -2.53 0.31
O 1.64 1.50 1.82
H 1.64 -0.86 1.90
H -1.69 -1.97 0.30
H -1.36 2.25 1.25
H 0.52 -2.43 -3.31
N -0.40 2.46 1.53
H 1.61 -0.15 -0.50
H -2.03 0.21 -1.69
C 0.59 -1.14 1.85
H 2.12 3.78 2.11
H -1.21 0.08 1.86
C 0.45 1.39 1.60
H -1.55 -4.16 -0.93
H 0.75 1.25 -1.09
H -0.17 -0.08 -2.99
C 0.70 0.16 -1.02
N -0.70 -3.86 -1.39
N 0.10 6.24 1.62
C 0.36 -2.29 0.84
H 1.45 -2.39 -1.83
C -0.24 0.05 1.36
N 1.23 5.69 1.89
C 1.22 4.32 1.90
C 0.57 -1.99 -2.31
C -1.75 0.44 -0.65
C 0.67 -0.47 -2.41
C -0.71 -1.77 -0.14
H 0.29 -1.42 2.86
S -1.10 5.06 1.35
H -0.69 -4.29 -2.30
O -2.46 1.18 0.00
H 0.03 -3.20 1.32
C -0.67 -2.40 -1.53
C -0.01 3.78 1.61

Structure: N[C@@H]1CCC[C@@]2(C=O)[C@@H]1CC[C@H]2C(=O)Nc1cnns1